## Acidities, calculated (isolated molecules, 298.15 K, ±2 kJ/mol)

### Nc1ccc(CCCCl)cc1

| ion formed | atom | deprotonation enthalpy (kJ/mol) |
| --- | --- | --- |
| [NH-]c1ccc(CCCCl)cc1 | N | 1524 |

### COc1ccc2nc(Br)[nH]c2c1

| ion formed | atom | deprotonation enthalpy (kJ/mol) |
| --- | --- | --- |
| COc1ccc2nc(Br)[n-]c2c1 | N | 1388 |

### CCCNC(=O)NCC=O

| ion formed | atom | deprotonation enthalpy (kJ/mol) |
| --- | --- | --- |
| CCCNC(=O)N[CH-]C=O | C | 1445 |
| CCCNC(=O)[N-]CC=O | N | 1475 |
| CCC[N-]C(=O)NCC=O | N | 1480 |